Vibrations, computed (gas phase, harmonic)

S[C@]12NCCCN(Cc3ccc4c(c3)CCC4)[C@H]1CSCCN2, C18H27N3S2:

Harmonic vibrations (cm^-1): 21, 29, 33, 54, 92, 111, 124, 141, 156, 166, 177, 189, 228, 237, 243, 269, 289, 296, 306, 320, 340, 348, 389, 407, 415, 428, 439, 446, 466, 489, 525, 546, 569, 586, 618, 659, 685, 692, 713, 726, 764, 771, 783, 798, 830, 836, 843, 854, 878, 884, 886, 898, 908, 926, 927, 937, 945, 970, 979, 996, 1015, 1022, 1042, 1063, 1065, 1077, 1096, 1112, 1123, 1144, 1149, 1155, 1163, 1172, 1181, 1191, 1202, 1216, 1218, 1245, 1250, 1252, 1260, 1269, 1286, 1288, 1295, 1300, 1314, 1326, 1332, 1342, 1345, 1354, 1361, 1375, 1382, 1385, 1404, 1416, 1439, 1457, 1468, 1483, 1487, 1489, 1492, 1494, 1496, 1498, 1506, 1508, 1515, 1523, 1531, 1627, 1663, 2690, 2926, 2931, 3001, 3025, 3025, 3027, 3045, 3048, 3052, 3059, 3061, 3069, 3074, 3089, 3089, 3092, 3092, 3095, 3113, 3123, 3130, 3158, 3171, 3187, 3528, 3544
Zero-point energy: 1135.7 kJ/mol
Entropy at 298.15 K (vibrations below 60 cm^-1 counted as 60): 627.3 J/(mol K)
Rotational constants (GHz): 0.508, 0.109, 0.102

CC(C)(C)N1C=CC=CC1, C9H15N:

Harmonic vibrations (cm^-1): 53, 86, 188, 213, 251, 267, 296, 318, 333, 361, 398, 456, 470, 510, 562, 599, 709, 714, 739, 835, 924, 929, 945, 952, 961, 962, 976, 1008, 1046, 1051, 1053, 1130, 1153, 1192, 1254, 1256, 1268, 1291, 1333, 1369, 1400, 1404, 1427, 1429, 1471, 1485, 1489, 1499, 1505, 1514, 1519, 1530, 1616, 1684, 2879, 3033, 3041, 3047, 3111, 3114, 3118, 3121, 3126, 3132, 3134, 3181, 3201, 3216, 3235
Zero-point energy: 586.6 kJ/mol
Entropy at 298.15 K (vibrations below 60 cm^-1 counted as 60): 409.0 J/(mol K)
Rotational constants (GHz): 2.518, 0.987, 0.852